Calculated dissociation curves (isolated molecules, molecules kept rigid in the shapes that they have in contact, zero with the same shapes far apart, ±0.004 eV)

OCCCF and bromomethane, CBr, H···Br:

distance (Å): energy (eV)
2.26: -0.084
2.46: -0.173
2.66: -0.193
2.86: -0.181
3.06: -0.158
3.36: -0.121
3.66: -0.090
4.16: -0.055
4.66: -0.034
5.66: -0.015
6.66: -0.008
8.66: -0.003

tetramethylammonium, C[N+](C)(C)C and bromomethane, CBr, H···Br:

2.50: -0.244
2.70: -0.294
2.90: -0.306
3.10: -0.298
3.30: -0.279
3.60: -0.244
3.90: -0.211
4.40: -0.164
4.90: -0.131
5.90: -0.089
6.90: -0.065
8.90: -0.041

C=C[C@@H](O)S and N-methylacetamide, CNC(C)=O, S···O:

2.97: -0.099
3.17: -0.221
3.37: -0.248
3.57: -0.234
3.77: -0.203
4.07: -0.154
4.37: -0.113
4.87: -0.067
5.37: -0.041
6.37: -0.016
7.37: -0.007
9.37: -0.002

C1=NCCO1 and methyl formate, COC=O, C···C:

2.84: -0.124
3.04: -0.224
3.24: -0.246
3.44: -0.232
3.64: -0.204
3.94: -0.158
4.24: -0.119
4.74: -0.073
5.24: -0.046
6.24: -0.021
7.24: -0.011
9.24: -0.004

Cc1cc[nH]n1 and dimethyl ether, COC, H···O:

1.52: -0.099
1.72: -0.312
1.92: -0.358
2.12: -0.334
2.32: -0.286
2.62: -0.213
2.92: -0.154
3.42: -0.091
3.92: -0.055
4.92: -0.023
5.92: -0.012
7.92: -0.004

CC=S and acetaldehyde, CC=O, S···C:

2.95: -0.101
3.15: -0.184
3.35: -0.203
3.55: -0.193
3.75: -0.170
4.05: -0.134
4.35: -0.102
4.85: -0.066
5.35: -0.043
6.35: -0.021
7.35: -0.012
9.35: -0.005